Calculated effects of one substituent (isolated molecules, 298.15 K, from a machine-learned potential, ±0.6 kcal/mol):

Bond dissociation enthalpy:

substituent: molecule | product | bond dissociation enthalpy (kcal/mol)
methylthio: CSCNC(=O)c1cccc(CO)c1 | CSCNC(=O)c1cc[c]c(CO)c1 + [H] | 112.7
dimethylamino: CN(C)CNC(=O)c1cccc(CO)c1 | CN(C)CNC(=O)c1cc[c]c(CO)c1 + [H] | 112.9
ethyl: CCCNC(=O)c1cccc(CO)c1 | CCCNC(=O)c1cc[c]c(CO)c1 + [H] | 112.9
trifluoromethyl: O=C(NCC(F)(F)F)c1cccc(CO)c1 | O=C(NCC(F)(F)F)c1cc[c]c(CO)c1 + [H] | 113.0
fluoro: O=C(NCF)c1cccc(CO)c1 | O=C(NCF)c1cc[c]c(CO)c1 + [H] | 113.4

cyclopropyl: NCCOCC1CC1 | NC[CH]OCC1CC1 + [H] | 95.6
methoxycarbonyl: COC(=O)COCCN | COC(=O)CO[CH]CN + [H] | 95.9
methylthio: CSCOCCN | CSCO[CH]CN + [H] | 96.4
benzyl: NCCOCCc1ccccc1 | NC[CH]OCCc1ccccc1 + [H] | 96.7
chloro: NCCOCCl | NC[CH]OCCl + [H] | 97.2

Deprotonation enthalpy:

substituent: molecule | product | deprotonation enthalpy (kcal/mol)
nitro: C=Cc1cccc(OC[N+](=O)[O-])c1 | C=Cc1cccc(O[CH-][N+](=O)[O-])c1 | 348.7
formyl: C=Cc1cccc(OCC=O)c1 | C=Cc1cccc(O[CH-]C=O)c1 | 353.2
methylsulfonyl: C=Cc1cccc(OCS(C)(=O)=O)c1 | C=Cc1cccc(O[CH-]S(C)(=O)=O)c1 | 358.9
methoxycarbonyl: C=Cc1cccc(OCC(=O)OC)c1 | C=Cc1cccc(O[CH-]C(=O)OC)c1 | 362.4
carbamoyl: C=Cc1cccc(OCC(N)=O)c1 | C=Cc1cccc(O[CH-]C(N)=O)c1 | 367.7